## Geometry (computed, gas phase, Å, at the energy minimum)

15
C5H6FNO2
C 0.716 -0.342 -1.430
N 0.011 0.835 -1.434
F 1.501 0.004 1.306
C -0.797 1.391 0.881
C -0.872 0.487 -0.326
H 1.371 -1.962 0.907
C -0.080 -0.856 -0.213
O 1.587 -0.782 -2.124
C 0.711 -1.106 1.039
H -0.033 2.185 0.853
O -1.530 1.237 1.826
H 0.061 -1.262 1.899
H -0.682 -1.730 -0.457
H -0.044 1.558 -2.131
H -1.918 0.344 -0.596

Structure: O=C[C@H]1NC(=O)[C@H]1CF

15
C5H6FNO2
N 1.242 -0.071 -0.977
O 2.484 -0.041 1.032
F -1.972 -1.080 1.413
C -0.740 1.400 -1.370
H -0.312 0.951 1.202
C -0.027 0.034 0.687
H -1.818 1.560 -1.196
H -0.225 -1.236 2.404
C -0.587 -1.174 1.380
C -0.200 0.094 -0.858
H -0.788 -0.731 -1.267
O -0.061 2.225 -1.927
H -0.329 -2.089 0.846
H 1.848 0.184 -1.740
C 1.484 -0.027 0.373

Structure: O=C[C@H]1NC(=O)[C@@H]1CF

11
C3H3N3O2
H 1.310 -2.379 -0.065
H 1.538 1.654 -0.125
C 1.098 0.675 -0.084
H -1.150 -1.719 0.100
N -1.381 1.215 0.083
O -2.495 0.709 0.156
N 1.844 -0.418 -0.124
N 0.962 -1.438 -0.052
C -0.261 0.330 0.014
O -1.148 2.415 0.066
C -0.318 -1.044 0.033

Structure: O=[N+]([O-])c1cn[nH]c1

27
C11H14OS
C 0.151 -1.704 2.833
C 2.503 1.492 0.086
C -1.518 -0.535 -2.975
H -0.669 -1.671 3.544
C -3.641 -0.887 -2.128
S -2.849 -0.068 -0.847
C 1.650 -0.330 1.699
H 0.695 0.604 -1.845
H 2.418 1.625 2.299
C -0.099 1.331 -0.043
C -1.378 0.050 -1.741
H -0.987 1.423 0.575
H 1.349 -0.812 0.761
H -3.120 -1.565 -4.107
C 2.005 1.099 1.449
O 0.585 -0.380 2.626
H -0.713 -0.572 -3.694
H 1.037 2.957 0.820
C -2.815 -1.069 -3.199
H -0.201 -2.151 1.898
H -4.669 -1.188 -2.020
H 2.574 0.706 -0.652
H 0.954 -2.327 3.238
C -0.182 0.684 -1.212
H 3.272 2.246 0.017
C 1.132 1.920 0.524
H 2.515 -0.878 2.093

Structure: COC[C@H]1C[C@H]1/C=C/c1cccs1

27
C11H14OS
C -0.753 1.079 1.588
C 0.436 1.549 2.371
H 2.463 -1.906 -4.223
H -0.168 -0.611 -1.020
C 0.610 1.129 0.935
H -3.241 -2.037 1.664
C -2.425 -2.088 0.937
H 1.064 0.161 0.769
C 1.354 0.589 -1.984
H -2.814 -2.450 -0.011
H 0.509 2.605 2.591
C 1.003 -1.630 -2.598
H 0.820 3.182 0.222
H -2.117 -0.189 2.654
C 0.631 -0.557 -1.746
C -1.331 -0.263 1.892
S 2.481 0.335 -3.267
H 0.827 0.896 3.137
C 1.257 1.903 -1.360
C 1.996 -1.291 -3.473
C 0.896 2.146 -0.090
H -1.669 -2.787 1.308
H 0.547 -2.608 -2.570
H 1.498 2.750 -1.991
H -1.462 1.831 1.269
O -1.868 -0.814 0.706
H -0.546 -0.923 2.287

Structure: COC[C@H]1C[C@@H]1/C=C\c1cccs1

22
C7H10FNO3
C -0.383 -1.777 -0.596
H 3.192 0.642 0.171
O 0.581 0.829 0.226
O -1.233 -1.236 2.763
C -1.597 0.343 0.985
H 3.412 2.205 -0.655
H -0.549 -2.622 -1.260
H -0.209 -0.263 -2.103
H 2.707 2.122 0.980
F -0.732 -3.205 1.175
C -1.278 -1.015 1.581
H 0.677 -1.736 -0.335
C -0.837 -0.481 -1.242
H -1.093 1.593 -0.705
C 1.409 1.515 -0.592
H -2.653 0.348 0.713
N -1.178 -2.014 0.605
C 2.775 1.634 0.011
O 1.066 1.960 -1.656
H -1.439 1.078 1.769
C -0.771 0.661 -0.245
H -1.866 -0.579 -1.590

Structure: CC(=O)O[C@H]1CCN(F)C(=O)C1